## Computed geometry (gas phase, Å, at the energy minimum)

44
C13H26N2O2Si
H -0.458 -1.685 -3.445
C -1.655 -1.741 -0.160
H 3.362 -0.307 3.034
H 0.576 -1.880 -2.052
H -1.417 1.642 -2.790
C -1.754 2.021 0.395
C -0.383 -1.474 -2.376
H -0.122 1.992 2.836
C 3.084 -0.203 1.983
H 0.712 -2.181 2.460
C -1.748 -0.228 -0.187
N -1.460 0.638 -2.922
C 2.041 0.400 -2.072
H -2.459 -1.965 -2.130
H 1.713 1.773 -0.647
Si 1.255 0.147 1.841
N 1.948 0.787 -0.696
C 0.871 0.032 -0.025
H -1.338 0.459 -3.911
H 3.677 0.594 1.540
C -1.517 -2.184 -1.624
C 0.921 1.842 2.563
H -3.132 0.590 1.294
H 1.083 -1.024 -0.232
C 0.409 -1.201 2.836
H -0.679 -1.171 2.842
O 0.841 0.590 -2.809
H 0.748 -1.137 3.873
H -2.556 -2.180 0.273
H 1.200 2.627 1.858
C -2.085 0.659 1.001
C -0.352 0.057 -2.217
H 2.787 1.003 -2.584
H -2.611 2.413 -0.158
H -1.438 2.763 1.126
O -0.670 1.814 -0.530
C -0.464 0.406 -0.713
H -2.502 0.011 -0.941
H -0.811 -2.085 0.441
H 2.347 -0.650 -2.105
H 3.347 -1.132 1.473
H 1.523 1.976 3.464
H -1.363 -3.262 -1.686
H -1.474 0.455 1.876

Structure: C[Si](C)(C)[C@@H]1NCO[C@@]2(N)CCC[C@H]3CCO[C@]312